**Reaction enthalpies from bond strengths (computed, isolated molecules, 298.15 K, bond dissociation enthalpies in kJ/mol, ±2 kJ/mol)**

CN(C)C1CCCCC1CN + Br (hydrogen bromide) → CN(C)C1CCCCC1Br + CN (methylamine); broken C-C in CN(C)C1CCCCC1CN 342.7, Br-H in Br (hydrogen bromide) 364.7; formed C-Br in CN(C)C1CCCCC1Br 295.3, C-H in CN (methylamine) 387.8; ΔH 707.4 - 683.1 = 24.3 kJ/mol